**Heats of reaction (computed, isolated molecules, 298.15 K, from a machine-learned potential, ±3 kJ/mol)**

reaction                                           type                                ΔH (kJ/mol)  Gibbs energy of reaction (kJ/mol)  log10 K
ClN1CCC(Br)C1 + ClCl = ClC1C(Br)CCN1Cl + Cl        chlorination of a saturated carbon  -125.3       -122.3                             21.4
ClN1CCC(Br)C1 + N = NC1CCN(Cl)C1 + Br              exchange of bromine for amino       13.9         15.9                               -2.8
FC(F)(F)C1CCNC1 + ClCl = FC(F)(F)C1(Cl)CCNC1 + Cl  chlorination of a saturated carbon  -114.2       -111.3                             19.5
FC(F)(F)C1CCNC1 + ClCl = FC(F)(F)C1CCNC1Cl + Cl    chlorination of a saturated carbon  -134.9       -132.8                             23.3
FC(F)(F)N1CCCC1 + ClCl = FC(F)(F)N1CCC(Cl)C1 + Cl  chlorination of a saturated carbon  -122.0       -118.6                             20.8
FC(F)(F)N1CCCC1 + ClCl = FC(F)(F)N1CCCC1Cl + Cl    chlorination of a saturated carbon  -136.6       -133.2                             23.3